## Calculated acidities (gas phase, 298.15 K, ±0.02 eV)

### CSC=CCC(N)=O

ion formed: atom, deprotonation enthalpy (eV)
CSC=C[CH-]C(N)=O: C, 15.326
CSC=CCC([NH-])=O: N, 15.521

### C#CCC(=O)NCC=O

C#CCC(=O)[N-]CC=O: N, 15.131
C#CCC(=O)N[CH-]C=O: C, 15.148
C#C[CH-]C(=O)NCC=O: C, 15.179
[C-]#CCC(=O)NCC=O: C, 15.774

### COOCC(O)CCO

COOCC([O-])CCO: O, 15.366
COOCC(O)CC[O-]: O, 15.554

### c1[nH]nc2c1NCC2

c1[n-]nc2c1NCC2: N, 15.490
c1[nH]nc2c1[N-]CC2: N, 16.161

### N#CC1COC(N)C1

N#C[C-]1COC(N)C1: C, 15.834